# Deprotonation enthalpies (computed, isolated molecules, 298.15 K, from a machine-learned potential, ±0.5 kcal/mol)

## CCCCS

ion formed	atom	deprotonation enthalpy (kcal/mol)
CCCC[S-]	S	354.3

## O=[N+]([O-])CS(=O)(=O)NCC1CC1

ion formed	atom	deprotonation enthalpy (kcal/mol)
O=[N+]([O-])[CH-]S(=O)(=O)NCC1CC1	C	327.9
O=[N+]([O-])CS(=O)(=O)[N-]CC1CC1	N	333.3

## COC(=O)C=CCS(C)(=O)=O

ion formed	atom	deprotonation enthalpy (kcal/mol)
COC(=O)C=C[CH-]S(C)(=O)=O	C	337.0
[CH2-]S(=O)(=O)CC=CC(=O)OC	C	360.5

## O=C(C[SiH3])N=C[SiH3]

ion formed	atom	deprotonation enthalpy (kcal/mol)
O=C([CH-][SiH3])N=C[SiH3]	C	346.4

## O=S(=O)(c1cnccn1)C1Cc2ccncc21

ion formed	atom	deprotonation enthalpy (kcal/mol)
O=S(=O)(c1cnccn1)[C-]1Cc2ccncc21	C	345.4